**Conformers, computed (isolated molecules, atoms numbered as in the SMILES, hydrogens last, ±0.004 eV)**

O=C(/C=C\c1ccncc1)OC[N+](=O)[O-]

conformer	shape	energy above the lowest (eV)
1	O1-C2-C3-C4 18°; C3-C4-C5-C6 38°; O1-C2-O11-C12 -6°; C2-O11-C12-N13 -77°; O11-C12-N13-O14 4°	0.000
2	O1-C2-C3-C4 16°; C3-C4-C5-C6 -141°; O1-C2-O11-C12 -6°; C2-O11-C12-N13 -77°; O11-C12-N13-O14 -175°	0.000
3	O1-C2-C3-C4 163°; C3-C4-C5-C6 -48°; O1-C2-O11-C12 -4°; C2-O11-C12-N13 -79°; O11-C12-N13-O14 2°	0.002
4	O1-C2-C3-C4 1°; C3-C4-C5-C6 -142°; O1-C2-O11-C12 4°; C2-O11-C12-N13 79°; O11-C12-N13-O14 -2°	0.023

O=C(/C=C/c1ccncc1)OCc1ccncc1

conformer	shape	energy above the lowest (eV)
1	O1-C2-C3-C4 0°; C3-C4-C5-C6 175°; O1-C2-O11-C12 0°; C2-O11-C12-C13 -84°; O11-C12-C13-C14 -80°	0.000
2	O1-C2-C3-C4 0°; C3-C4-C5-C6 -6°; O1-C2-O11-C12 -1°; C2-O11-C12-C13 -88°; O11-C12-C13-C14 -90°	0.001
3	O1-C2-C3-C4 -5°; C3-C4-C5-C6 167°; O1-C2-O11-C12 2°; C2-O11-C12-C13 83°; O11-C12-C13-C14 -98°	0.003
4	O1-C2-C3-C4 1°; C3-C4-C5-C6 -175°; O1-C2-O11-C12 0°; C2-O11-C12-C13 -175°; O11-C12-C13-C14 -152°	0.017
5	O1-C2-C3-C4 -2°; C3-C4-C5-C6 -12°; O1-C2-O11-C12 0°; C2-O11-C12-C13 174°; O11-C12-C13-C14 -87°	0.031

O=C(/C=C\c1ccncc1)OCc1ccncc1

conformer	shape	energy above the lowest (eV)
1	O1-C2-C3-C4 132°; C3-C4-C5-C6 -43°; O1-C2-O11-C12 -4°; C2-O11-C12-C13 -89°; O11-C12-C13-C14 -90°	0.000
2	O1-C2-C3-C4 -145°; C3-C4-C5-C6 -132°; O1-C2-O11-C12 4°; C2-O11-C12-C13 174°; O11-C12-C13-C14 -19°	0.032
3	O1-C2-C3-C4 162°; C3-C4-C5-C6 125°; O1-C2-O11-C12 -2°; C2-O11-C12-C13 -174°; O11-C12-C13-C14 172°	0.034
4	O1-C2-C3-C4 -144°; C3-C4-C5-C6 -132°; O1-C2-O11-C12 3°; C2-O11-C12-C13 178°; O11-C12-C13-C14 -32°	0.036

O=C(O)/C=C/C(=O)OCCCl

conformer	shape	energy above the lowest (eV)
1	O1-C2-O3-H12 0°; O1-C2-C4-C5 0°; C4-C5-C6-O7 1°; C5-C6-O8-C9 -179°; C6-O8-C9-C10 -81°	0.000
2	O1-C2-O3-H12 0°; O1-C2-C4-C5 0°; C4-C5-C6-O7 1°; C5-C6-O8-C9 180°; C6-O8-C9-C10 78°	0.002
3	O1-C2-O3-H12 0°; O1-C2-C4-C5 -179°; C4-C5-C6-O7 -1°; C5-C6-O8-C9 180°; C6-O8-C9-C10 -78°	0.013
4	O1-C2-O3-H12 0°; O1-C2-C4-C5 180°; C4-C5-C6-O7 0°; C5-C6-O8-C9 179°; C6-O8-C9-C10 81°	0.015
5	O1-C2-O3-H12 0°; O1-C2-C4-C5 0°; C4-C5-C6-O7 0°; C5-C6-O8-C9 -180°; C6-O8-C9-C10 177°	0.015

18
O=C(O)/C=C/C(=O)OCCCl conformer 1, 0.000 eV
O -1.772 3.415 -1.156
C -2.179 2.337 -1.503
O -3.305 2.168 -2.219
C -1.531 1.038 -1.211
C -0.397 1.001 -0.510
C 0.255 -0.297 -0.218
O -0.148 -1.375 -0.574
O 1.372 -0.108 0.506
C 2.112 -1.297 0.824
C 1.487 -1.992 2.013
Cl 2.531 -3.352 2.489
H -3.669 3.049 -2.372
H -1.994 0.133 -1.576
H 0.065 1.907 -0.145
H 2.135 -1.959 -0.038
H 3.114 -0.956 1.062
H 1.414 -1.318 2.862
H 0.511 -2.395 1.766

18
O=C(O)/C=C/C(=O)OCCCl conformer 2, 0.002 eV
O -1.896 -3.302 -1.163
C -1.895 -2.936 -0.016
O -2.433 -3.652 0.989
C -1.320 -1.666 0.483
C -0.731 -0.820 -0.362
C -0.158 0.450 0.142
O -0.163 0.806 1.294
O 0.369 1.163 -0.866
C 0.953 2.415 -0.491
C 2.322 2.243 0.118
Cl 3.468 1.539 -1.050
H -2.784 -4.460 0.593
H -1.387 -1.446 1.538
H -0.659 -1.039 -1.418
H 0.305 2.915 0.228
H 1.007 2.987 -1.412
H 2.288 1.589 0.982
H 2.713 3.214 0.411

18
O=C(O)/C=C/C(=O)OCCCl conformer 3, 0.013 eV
O 4.309 -1.244 -0.956
C 3.303 -0.621 -1.181
O 3.109 0.073 -2.320
C 2.165 -0.542 -0.243
C 1.046 0.139 -0.497
C -0.044 0.159 0.508
O -0.021 -0.411 1.570
O -1.071 0.908 0.075
C -2.185 0.992 0.970
C -3.045 -0.246 0.924
Cl -3.774 -0.470 -0.686
H 3.906 -0.052 -2.848
H 2.287 -1.080 0.686
H 0.898 0.682 -1.418
H -1.820 1.134 1.987
H -2.742 1.865 0.644
H -2.465 -1.134 1.149
H -3.858 -0.151 1.638

18
O=C(O)/C=C/C(=O)OCCCl conformer 4, 0.015 eV
O -0.968 -4.484 -0.557
C -0.221 -3.581 -0.279
O 1.004 -3.777 0.249
C -0.553 -2.155 -0.477
C 0.275 -1.158 -0.161
C -0.140 0.246 -0.394
O -1.194 0.592 -0.861
O 0.833 1.093 -0.009
C 0.551 2.487 -0.211
C -0.320 3.004 0.912
Cl -0.523 4.760 0.707
H 1.108 -4.733 0.333
H -1.525 -1.955 -0.903
H 1.251 -1.336 0.265
H 0.063 2.629 -1.172
H 1.518 2.979 -0.205
H 0.147 2.836 1.877
H -1.306 2.553 0.885

O=C(O)/C=C\C(=O)OCc1ccccc1

conformer	shape	energy above the lowest (eV)
1	O1-C2-O3-H16 180°; O1-C2-C4-C5 -179°; C4-C5-C6-O7 -1°; C5-C6-O8-C9 177°; C6-O8-C9-C10 -83°; hydrogen bond O3-H···O7 1.64 Å	0.000
2	O1-C2-O3-H16 -180°; O1-C2-C4-C5 179°; C4-C5-C6-O7 1°; C5-C6-O8-C9 179°; C6-O8-C9-C10 -179°; hydrogen bond O3-H···O7 1.64 Å	0.025
3	O1-C2-O3-H16 0°; O1-C2-C4-C5 -9°; C4-C5-C6-O7 110°; C5-C6-O8-C9 175°; C6-O8-C9-C10 -163°	0.102

O=C(O)C/C=C/C(=O)OCCCl

conformer	shape	energy above the lowest (eV)
1	O1-C2-O3-H13 0°; O1-C2-C4-C5 -10°; C2-C4-C5-C6 -129°; C5-C6-C7-O8 4°; C6-C7-O9-C10 -179°	0.000
2	O1-C2-O3-H13 0°; O1-C2-C4-C5 -10°; C2-C4-C5-C6 -131°; C5-C6-C7-O8 1°; C6-C7-O9-C10 180°	0.003
3	O1-C2-O3-H13 0°; O1-C2-C4-C5 -9°; C2-C4-C5-C6 -129°; C5-C6-C7-O8 -178°; C6-C7-O9-C10 -180°	0.011
4	O1-C2-O3-H13 0°; O1-C2-C4-C5 6°; C2-C4-C5-C6 129°; C5-C6-C7-O8 178°; C6-C7-O9-C10 -180°	0.012
5	O1-C2-O3-H13 0°; O1-C2-C4-C5 6°; C2-C4-C5-C6 128°; C5-C6-C7-O8 -5°; C6-C7-O9-C10 179°	0.019